Conformers (calculated, gas phase, atoms numbered as in the SMILES, hydrogens last, machine-learned potential, ±0.1 kcal/mol):

CON1CCN(OC(C)=O)CC1

conformer	shape	ΔE (kcal/mol)
1	C1-O2-N3-C4 -121°; C5-N6-O7-C8 -120°; N6-O7-C8-C9 -180°; O2 on N3 equatorial; O7 on N6 equatorial	0.00
2	C1-O2-N3-C4 -122°; C5-N6-O7-C8 -122°; N6-O7-C8-C9 0°; O2 on N3 equatorial; O7 on N6 equatorial	0.68
3	C1-O2-N3-C4 122°; C5-N6-O7-C8 -118°; N6-O7-C8-C9 -180°; O2 on N3 equatorial; O7 on N6 axial	0.99
4	C1-O2-N3-C4 126°; C5-N6-O7-C8 157°; N6-O7-C8-C9 -173°; O2 on N3 axial; O7 on N6 axial	1.15
5	C1-O2-N3-C4 -121°; C5-N6-O7-C8 63°; N6-O7-C8-C9 180°; O2 on N3 equatorial; O7 on N6 equatorial	2.34

CP(C)CC(=O)NCCCl

conformer	shape	ΔE (kcal/mol)
1	C1-P2-C4-C5 -171°; P2-C4-C5-O6 132°; C4-C5-N7-C8 174°; C5-N7-C8-C9 -71°; N7-C8-C9-Cl10 -61°	0.00
2	C1-P2-C4-C5 -63°; P2-C4-C5-O6 72°; C4-C5-N7-C8 174°; C5-N7-C8-C9 -85°; N7-C8-C9-Cl10 -63°	0.17
3	C1-P2-C4-C5 -58°; P2-C4-C5-O6 75°; C4-C5-N7-C8 176°; C5-N7-C8-C9 -80°; N7-C8-C9-Cl10 -65°	0.22
4	C1-P2-C4-C5 41°; P2-C4-C5-O6 75°; C4-C5-N7-C8 -177°; C5-N7-C8-C9 79°; N7-C8-C9-Cl10 64°	0.50
5	C1-P2-C4-C5 -171°; P2-C4-C5-O6 134°; C4-C5-N7-C8 -174°; C5-N7-C8-C9 77°; N7-C8-C9-Cl10 64°	0.78